# Computed vibrations of CCC(=O)N[C@H]1CC[C@@H](C(C)=O)[C@H](N)C1, C11H20N2O2 (gas phase, harmonic)

Frequencies (harmonic, cm-1): 18, 45, 50, 53, 78, 114, 118, 169, 178, 198, 220, 256, 283, 292, 301, 308, 377, 405, 408, 433, 452, 485, 504, 591, 604, 616, 680, 728, 804, 807, 840, 864, 891, 923, 937, 946, 967, 991, 1019, 1023, 1041, 1060, 1086, 1096, 1106, 1107, 1136, 1162, 1183, 1201, 1226, 1239, 1261, 1288, 1296, 1306, 1330, 1349, 1356, 1364, 1380, 1390, 1396, 1409, 1412, 1415, 1437, 1473, 1478, 1484, 1486, 1495, 1502, 1504, 1514, 1540, 1658, 1738, 1763, 2967, 3023, 3029, 3033, 3037, 3042, 3044, 3050, 3079, 3082, 3084, 3085, 3105, 3116, 3124, 3146, 3164, 3499, 3582, 3653
Zero-point energy: 8.405 eV
Entropy at 298.15 K (vibrations below 60 cm^-1 counted as 60): 542.2 J/(mol K)
Rotational constants (GHz): 1.054, 0.296, 0.283